Enthalpies of isomers (calculated, isolated molecules, 298.15 K)

C6H11NO2S (±0.8 kJ/mol):

| isomer | relative enthalpy (kJ/mol) |
| --- | --- |
| C=CCC[C@@H](N=O)[S@](C)=O | 1 |
| C=CCC[C@@H](N=O)[S@@](C)=O | 0 |

C8H10F3N3O4S (±1.2 kJ/mol):

| isomer | relative enthalpy (kJ/mol) |
| --- | --- |
| O=S(=O)(c1cnco1)[C@@H]1NCC[C@H](OC(F)(F)F)N1 | 6 |
| O=S(=O)(c1cnco1)[C@@H]1NCC[C@@H](OC(F)(F)F)N1 | 0 |

C10H14O4 (±1 kJ/mol):

| isomer | relative enthalpy (kJ/mol) |
| --- | --- |
| CC(=O)O[C@@H]1C=CCC[C@H]1CC(=O)O | 1 |
| CC(=O)O[C@@H]1C=CCC[C@@H]1CC(=O)O | 0 |

C3H6NO4P (±1.7 kJ/mol):

| isomer | relative enthalpy (kJ/mol) |
| --- | --- |
| COC(=O)[P@@H]C[N+](=O)[O-] | 643 |
| COC(=O)C[P@@H][N+](=O)[O-] | 608 |
| CC(=O)O[P@@H]C[N+](=O)[O-] | 555 |
| CO[P@@](=O)(O)OCC#N | 81 |
| N#CCCOP(=O)(O)O | 0 |